Calculated binding of pairs of molecules (isolated molecules, best geometry found, against the relaxed molecules far apart, from a machine-learned potential, ±0.4 kJ/mol):

| pair | binding energy (kJ/mol) |
| --- | --- |
| C#CCCCF with c1ccccc1 | 15 |
| CC#CC=N with N#Cc1ccccc1 | 22 |
| NCC(=O)Br with F | 45 |